# Conformers (calculated, gas phase, atoms numbered as in the SMILES, hydrogens last, ±0.4 kJ/mol)

## COc1ccc2nc(Br)[nH]c2c1

conformer: shape; relative energy (kJ/mol)
- 1: C1-O2-C3-C4 -180°; 0.0
- 2: C1-O2-C3-C4 0°; 1.8

## CCCNC(=O)NCC=O

conformer: shape | relative energy (kJ/mol)
- 1: C1-C2-C3-N4 -178°; C2-C3-N4-C5 78°; C3-N4-C5-O6 12°; N4-C5-N7-C8 -169°; C5-N7-C8-C9 157° | 0.0
- 2: C1-C2-C3-N4 -62°; C2-C3-N4-C5 -77°; C3-N4-C5-O6 -11°; N4-C5-N7-C8 168°; C5-N7-C8-C9 -151° | 0.5
- 3: C1-C2-C3-N4 179°; C2-C3-N4-C5 167°; C3-N4-C5-O6 -12°; N4-C5-N7-C8 169°; C5-N7-C8-C9 -152° | 3.0
- 4: C1-C2-C3-N4 65°; C2-C3-N4-C5 -157°; C3-N4-C5-O6 11°; N4-C5-N7-C8 -169°; C5-N7-C8-C9 148° | 3.5
- 5: C1-C2-C3-N4 64°; C2-C3-N4-C5 159°; C3-N4-C5-O6 -11°; N4-C5-N7-C8 169°; C5-N7-C8-C9 -150° | 4.0

## OB(O)C[C@@H](O)[C@@H](O)[SiH3]

- 1: H10-O1-B2-O3 -2°; O1-B2-O3-H11 178°; O1-B2-C4-C5 151°; B2-C4-C5-O6 57°; C4-C5-O6-H15 175°; hydrogen bond O3-H···O6 1.92 Å | 0.0
- 2: H10-O1-B2-O3 -2°; O1-B2-O3-H11 178°; O1-B2-C4-C5 151°; B2-C4-C5-O6 53°; C4-C5-O6-H15 -171°; hydrogen bond O3-H···O6 1.92 Å; hydrogen bond O8-H···O6 2.30 Å | 4.5
- 3: H10-O1-B2-O3 179°; O1-B2-O3-H11 177°; O1-B2-C4-C5 153°; B2-C4-C5-O6 55°; C4-C5-O6-H15 -171°; hydrogen bond O3-H···O6 1.93 Å | 15.3
- 4: H10-O1-B2-O3 2°; O1-B2-O3-H11 -178°; O1-B2-C4-C5 49°; B2-C4-C5-O6 64°; C4-C5-O6-H15 -169° | 26.2
- 5: H10-O1-B2-O3 -7°; O1-B2-O3-H11 3°; O1-B2-C4-C5 -58°; B2-C4-C5-O6 171°; C4-C5-O6-H15 46° | 32.5

## FCOc1ccn[nH]1

- 1: F1-C2-O3-C4 75°; C2-O3-C4-C5 -18° | 0.0
- 2: F1-C2-O3-C4 75°; C2-O3-C4-C5 128° | 1.5
- 3: F1-C2-O3-C4 180°; C2-O3-C4-C5 1° | 11.6
- 4: F1-C2-O3-C4 -179°; C2-O3-C4-C5 179° | 28.4